Calculated electron affinities of radicals (isolated molecules, 298.15 K, ±2 kJ/mol):

| radical | anion | electron affinity (kJ/mol) |
| --- | --- | --- |
| [CH2]S(=O)(=O)c1ccc(OO)cc1 | [CH2-]S(=O)(=O)c1ccc(OO)cc1 | 232 |
| CS(=O)(=O)c1ccc(O[O])cc1 | CS(=O)(=O)c1ccc(O[O-])cc1 | 254 |
| [NH]C(=O)CN=CC[N+](=O)[O-] | [NH-]C(=O)CN=CC[N+](=O)[O-] | 329 |
| NC(=O)[CH]N=CC[N+](=O)[O-] | NC(=O)[CH-]N=CC[N+](=O)[O-] | 224 |
| [O]B(O)c1c[nH]cn1 | [O-]B(O)c1c[nH]cn1 | 288 |
| OB(O)C1=C[N]C=N1 | OB(O)c1c[n-]cn1 | 322 |
| CC(C)C1CCCC[C]1C(=O)O | CC(C)C1CCCC[C-]1C(=O)O | 156 |
| CC(C)C1CCCCC1C([O])=O | CC(C)C1CCCCC1C(=O)[O-] | 333 |